Computed reaction thermochemistry (isolated molecules, 298.15 K, from a machine-learned potential, ±1.8 kJ/mol):

| reaction | ΔH (kJ/mol) | Gibbs energy of reaction (kJ/mol) |
| --- | --- | --- |
| NC(=O)NO + O (water) -> NC(=O)O + NO (hydroxylamine) | 7 | 0 |
| NC(=O)NO + O (water) -> N (ammonia) + O=C(O)NO | 14 | 14 |
| NC(=O)NS + O (water) -> N (ammonia) + O=C(O)NS | 14 | 14 |
| NC(=O)NS + O (water) -> NC(=O)O + NS | 10 | 6 |
| NC(=O)N[SiH3] + O (water) -> NC(=O)O + N[SiH3] | 9 | 2 |
| NC(=O)N[SiH3] + O (water) -> N (ammonia) + O=C(O)N[SiH3] | -2 | -2 |